## Conformers of Cc1ccc([C@H](C=O)/C=C\O)cc1, calculated (gas phase, atoms numbered as in the SMILES, hydrogens last, from a machine-learned potential, ±0.4 kJ/mol)

conformer	shape	energy above the lowest (kJ/mol)
1	C4-C5-C6-C7 -109°; C5-C6-C7-O8 151°; C5-C6-C9-C10 -172°; C9-C10-O11-H23 -17°; hydrogen bond O11-H···O8 1.90 Å	0.0
2	C4-C5-C6-C7 -94°; C5-C6-C7-O8 -109°; C5-C6-C9-C10 95°; C9-C10-O11-H23 13°; hydrogen bond O11-H···O8 1.72 Å	2.7
3	C4-C5-C6-C7 148°; C5-C6-C7-O8 146°; C5-C6-C9-C10 -168°; C9-C10-O11-H23 -20°; hydrogen bond O11-H···O8 1.94 Å	4.9
4	C4-C5-C6-C7 -108°; C5-C6-C7-O8 -125°; C5-C6-C9-C10 -45°; C9-C10-O11-H23 9°	7.3
5	C4-C5-C6-C7 -105°; C5-C6-C7-O8 -125°; C5-C6-C9-C10 -46°; C9-C10-O11-H23 10°	7.3